# Conformers of COC/C(O)=C/C(=O)C[N+](=O)[O-], computed (gas phase, atoms numbered as in the SMILES, hydrogens last, from a machine-learned potential, ±0.1 kcal/mol)

| conformer | shape | ΔE (kcal/mol) |
| --- | --- | --- |
| 1 | C1-O2-C3-C4 -82°; O2-C3-C4-O5 171°; C3-C4-O5-H18 178°; C4-C6-C7-O8 3°; C6-C7-C9-N10 14°; hydrogen bond O5-H···O8 1.67 Å | 0.00 |
| 2 | C1-O2-C3-C4 180°; O2-C3-C4-O5 179°; C3-C4-O5-H18 180°; C4-C6-C7-O8 0°; C6-C7-C9-N10 -178°; hydrogen bond O5-H···O8 1.69 Å | 0.32 |
| 3 | C1-O2-C3-C4 178°; O2-C3-C4-O5 179°; C3-C4-O5-H18 179°; C4-C6-C7-O8 0°; C6-C7-C9-N10 -116°; hydrogen bond O5-H···O8 1.66 Å | 1.57 |